Distorted molecules: computed positions (Å), displacements from the relaxed shape (Å), forces (eV/Å, ±0.009) and work on the way back, half of force times distance (eV); atoms in the order of the SMILES, hydrogens last

CS[C@H](N)CC(F)(F)F

atom x y z dx dy dz Fx Fy Fz work
C1 -1.735 1.697 1.083 -0.079 0.108 0.041 2.011 -5.580 0.685 0.367
S2 0.081 1.763 1.371 -0.028 0.190 -0.033 0.028 -0.796 0.558 0.085
C3 0.641 0.473 0.120 -0.059 0.021 0.009 8.579 14.475 0.002 0.101
N4 0.451 1.166 -1.167 0.030 0.145 0.031 -8.472 -19.397 -1.339 1.554
C5 0.190 -0.683 0.134 0.127 0.245 -0.103 -11.009 -19.532 4.155 3.306
C6 0.732 -2.015 -0.440 -0.061 -0.005 0.075 3.863 1.951 -4.224 0.281
F7 2.165 -2.109 -0.105 0.093 0.000 0.027 -3.729 -0.370 -0.766 0.184
F8 0.716 -1.772 -1.917 -0.087 0.032 -0.073 0.477 -0.794 2.646 0.130
F9 0.147 -3.206 -0.344 -0.076 -0.005 -0.031 0.617 2.008 1.015 0.044
H10 -1.686 1.684 0.062 0.124 -0.058 0.085 -0.972 0.980 -2.737 0.205
H11 -2.268 2.402 1.604 -0.189 -0.024 0.011 -1.101 1.555 0.949 -0.091
H12 -2.063 0.551 1.271 0.077 -0.121 -0.098 0.347 2.736 0.334 0.169
H13 2.001 0.429 0.499 0.234 0.062 0.158 -3.669 0.033 -0.997 0.507
H14 0.873 1.852 -1.204 0.006 -0.073 0.076 9.692 15.247 -1.078 0.568
H15 0.747 0.371 -1.973 -0.026 -0.055 -0.036 -0.925 3.316 2.530 0.125
H16 -1.072 -0.960 -0.179 -0.113 -0.056 -0.043 3.270 1.641 0.322 0.238
H17 -0.050 -1.303 1.257 -0.102 -0.068 -0.024 0.996 2.528 -2.054 0.112

Sum of the work: 7.885 eV. Energy above the relaxed shape: 7.699 eV

N#CCCBc1ccco1

atom x y z dx dy dz Fx Fy Fz work
N1 0.326 -1.378 -2.834 0.000 0.000 0.000 -0.042 -0.013 -0.053 0.000
C2 1.016 -1.209 -1.923 0.000 0.000 0.000 0.038 0.100 0.062 0.000
C3 1.897 -0.960 -0.781 0.000 0.000 0.000 0.224 0.043 0.222 0.000
C4 1.962 0.532 -0.429 0.000 0.000 0.000 2.227 0.337 2.383 0.000
B5 0.668 1.258 0.079 0.000 0.000 0.000 0.251 0.073 0.307 0.000
C6 -0.629 0.604 0.515 0.000 0.000 0.000 0.006 -0.056 -0.024 0.000
C7 -1.807 1.167 0.946 0.000 0.000 0.000 -0.018 0.033 -0.005 0.000
C8 -2.724 0.117 1.197 0.000 0.000 0.000 -0.007 0.028 0.008 0.000
C9 -2.048 -1.029 0.908 0.000 0.000 0.000 -0.024 -0.082 0.003 0.000
O10 -0.796 -0.770 0.502 0.000 0.000 0.000 0.025 0.003 -0.009 0.000
H11 1.525 -1.542 0.059 0.000 0.000 0.000 -0.006 -0.010 0.009 0.000
H12 2.885 -1.341 -1.037 0.000 0.000 0.000 -0.005 -0.006 -0.006 0.000
H13 2.366 1.091 -1.277 0.000 0.000 0.000 0.244 0.016 0.203 0.000
H14 2.932 0.711 0.601 0.224 0.042 0.238 -2.926 -0.483 -3.051 0.701
H15 0.694 2.447 0.173 0.000 0.000 0.000 -0.009 -0.012 -0.044 0.000
H16 -1.975 2.225 1.057 0.000 0.000 0.000 0.001 -0.015 -0.003 0.000
H17 -3.741 0.188 1.539 0.000 0.000 0.000 0.011 0.001 -0.002 0.000
H18 -2.329 -2.067 0.943 0.000 0.000 0.000 0.009 0.044 0.001 0.000

Sum of the work: 0.701 eV. Energy above the relaxed shape: 0.952 eV

FC(F)c1cccc(CCCl)c1

atom x y z dx dy dz Fx Fy Fz work
F1 -1.680 1.349 3.285 -0.029 0.032 -0.055 0.625 -0.064 -0.970 -0.017
C2 -0.746 1.776 2.340 0.003 0.055 -0.069 0.677 1.562 2.997 0.059
F3 0.518 1.563 2.957 0.032 -0.051 -0.010 -1.312 0.708 -0.600 0.036
C4 -0.742 0.955 1.141 0.104 0.084 -0.035 -7.063 -2.355 -1.072 0.447
C5 -2.091 0.238 0.728 -0.023 -0.080 -0.079 2.413 8.887 12.069 0.860
C6 -2.178 -0.493 -0.238 -0.023 -0.061 0.121 -1.427 -5.132 -8.659 0.351
C7 -1.125 -0.549 -1.089 -0.096 0.077 0.062 4.928 -2.378 -4.199 0.458
C8 0.181 -0.084 -0.720 -0.017 -0.014 0.073 -2.158 -4.147 -6.041 0.173
C9 1.415 -0.458 -1.589 -0.014 -0.133 0.030 -1.715 6.947 -2.619 0.489
C10 2.131 -1.552 -1.155 -0.003 0.028 -0.023 2.682 -5.866 4.627 0.139
Cl11 3.582 -2.047 -2.095 -0.015 -0.142 0.008 -0.012 0.590 -0.160 0.042
C12 0.264 0.660 0.340 -0.014 -0.020 -0.039 -2.489 0.538 1.831 0.024
H13 -0.961 2.922 2.341 -0.033 0.142 0.121 0.813 -2.030 -0.671 0.198
H14 -2.899 0.445 1.458 0.039 -0.019 0.027 0.431 -0.316 -0.685 -0.002
H15 -3.043 -0.946 -0.647 0.058 -0.079 0.003 -1.112 -0.392 0.425 0.016
H16 -1.125 -1.152 -2.147 -0.021 0.058 -0.087 -0.410 1.431 2.804 0.076
H17 1.218 -0.437 -2.698 0.056 0.014 -0.030 -0.589 -0.832 1.001 0.037
H18 2.055 0.509 -1.643 -0.060 -0.009 -0.090 -0.462 -1.406 0.747 0.013
H19 1.557 -2.531 -1.180 0.065 -0.078 0.041 0.244 1.345 0.158 0.041
H20 2.528 -1.485 0.005 0.074 -0.008 0.104 -1.049 0.100 -2.882 0.189
H21 1.095 1.013 0.600 -0.129 -0.100 -0.076 6.985 2.809 1.899 0.663

Sum of the work: 4.296 eV. Energy above the relaxed shape: 4.145 eV

C=CC[C@H]1C[C@@H]1c1ccc(F)cc1

atom x y z dx dy dz Fx Fy Fz work
C1 1.008 -0.981 -4.356 -0.009 -0.022 0.002 0.187 3.207 -0.169 0.036
C2 0.423 -0.034 -3.581 -0.003 0.020 -0.001 -0.366 -2.460 0.041 0.024
C3 -0.492 -0.394 -2.414 -0.037 -0.009 0.000 1.256 -0.558 -0.322 0.021
C4 0.080 0.173 -1.141 -0.024 0.015 -0.019 2.022 -1.750 -0.304 0.035
C5 -0.155 1.564 -0.770 0.001 -0.019 -0.024 0.690 2.395 0.518 0.029
C6 -0.820 0.463 -0.018 0.003 -0.005 -0.044 0.665 -0.092 1.973 0.042
C7 -0.452 0.154 1.402 -0.021 -0.014 -0.021 1.825 0.463 -0.152 0.021
C8 -1.384 -0.305 2.303 0.002 0.005 -0.019 -0.291 -0.359 0.448 0.005
C9 -1.020 -0.602 3.626 0.035 0.012 -0.012 -2.355 -0.388 -0.441 0.041
C10 0.243 -0.422 4.037 -0.008 0.011 -0.011 1.265 -0.203 1.076 0.012
F11 0.574 -0.719 5.306 -0.011 0.003 -0.013 -0.056 -0.026 0.233 0.001
C12 1.239 0.018 3.207 0.010 -0.019 0.017 1.106 0.828 -1.276 0.013
C13 0.899 0.317 1.886 0.021 -0.020 0.006 -1.234 -0.239 0.030 0.010
H14 0.884 -2.005 -4.209 0.011 0.014 -0.017 -0.245 -1.442 0.229 0.013
H15 1.642 -0.619 -5.178 -0.014 0.047 0.000 -0.232 -0.501 0.378 0.010
H16 0.592 1.000 -3.756 -0.004 -0.001 0.010 0.143 0.709 -0.177 0.002
H17 -1.453 0.054 -2.558 -0.006 0.004 0.011 -0.784 0.228 -0.188 -0.002
H18 -0.623 -1.507 -2.340 -0.041 -0.040 0.006 0.148 0.997 -0.092 0.023
H19 1.089 -0.238 -0.846 0.020 0.004 -0.008 -1.164 0.399 -0.418 0.009
H20 0.638 2.159 -0.237 0.019 0.021 0.000 -0.833 -0.898 -0.573 0.017
H21 -0.758 2.210 -1.404 0.020 0.039 0.004 -0.030 -0.284 0.003 0.006
H22 -1.835 0.297 -0.190 0.041 -0.025 -0.010 -1.524 -0.095 -0.426 0.028
H23 -2.413 -0.486 2.000 -0.007 -0.039 0.012 0.178 0.122 -0.001 0.003
H24 -1.779 -0.989 4.311 0.012 -0.004 -0.026 0.393 0.181 -0.171 -0.004
H25 2.278 0.183 3.551 0.039 0.016 0.002 -0.890 -0.263 -0.097 0.020
H26 1.660 0.690 1.223 0.017 -0.015 0.014 0.125 0.030 -0.128 0.000

Sum of the work: 0.416 eV. Energy above the relaxed shape: 0.414 eV

OB(O)[SiH2]OCOc1ccccc1

atom x y z dx dy dz Fx Fy Fz work
O1 -2.015 1.831 0.775 0.045 -0.019 0.084 2.595 1.996 -3.494 0.107
B2 -2.740 1.115 1.539 0.035 0.040 -0.008 -1.440 -3.137 1.232 0.093
O3 -3.520 1.640 2.463 -0.007 -0.031 -0.061 -1.034 0.307 1.518 0.047
Si4 -2.765 -0.870 1.446 0.010 0.076 0.036 -0.820 -2.407 -1.358 0.120
O5 -2.297 -1.426 -0.145 0.006 -0.003 -0.025 -1.545 0.838 1.588 0.026
C6 -1.012 -1.474 -0.498 -0.024 0.024 0.001 0.894 -1.154 -0.668 0.025
O7 -0.453 -0.176 -0.466 0.002 -0.005 0.031 -1.772 0.204 0.409 -0.004
C8 0.837 -0.044 -0.662 -0.055 -0.011 0.045 3.994 0.837 -1.202 0.141
C9 1.363 1.319 -0.471 -0.054 0.080 0.012 3.117 -6.969 -1.864 0.374
C10 2.723 1.474 -0.652 -0.046 0.007 0.029 1.909 -1.097 -0.642 0.057
C11 3.633 0.416 -1.090 0.026 -0.019 0.010 -2.564 0.168 0.151 0.034
C12 3.060 -0.860 -1.346 -0.015 -0.035 -0.026 1.249 0.884 0.492 0.031
C13 1.710 -1.134 -1.136 -0.005 -0.062 -0.008 -0.961 3.887 1.331 0.123
H14 -1.624 1.306 0.042 -0.077 -0.005 -0.034 0.037 0.521 0.737 0.015
H15 -3.380 2.575 2.499 0.049 -0.054 0.000 -0.141 1.004 0.196 0.031
H16 -1.830 -1.581 2.362 -0.004 -0.019 -0.009 -0.017 0.244 0.024 0.002
H17 -4.135 -1.610 1.564 -0.028 -0.062 -0.034 1.064 0.872 0.047 0.043
H18 -0.930 -1.886 -1.501 0.007 0.020 0.008 -0.068 0.197 -0.383 0.000
H19 -0.416 -2.134 0.130 -0.023 -0.030 -0.063 0.208 0.069 0.520 0.020
H20 0.780 2.047 -0.197 0.021 0.017 -0.046 -3.180 3.845 1.535 0.036
H21 3.188 2.425 -0.451 0.018 -0.030 0.052 -0.119 0.290 -0.039 0.006
H22 4.688 0.613 -1.294 0.027 -0.004 -0.045 -0.472 -0.041 0.273 0.012
H23 3.753 -1.661 -1.623 0.040 -0.027 0.023 -0.472 0.181 -0.106 0.013
H24 1.292 -2.071 -1.288 -0.032 -0.011 0.028 -0.462 -1.539 -0.297 -0.012

Sum of the work: 1.343 eV. Energy above the relaxed shape: 1.324 eV